Conformers, computed (isolated molecules, atoms numbered as in the SMILES, hydrogens last, ±0.4 kJ/mol):

CCO[C@@H]1[C@@H](CC)C[C@H](Cl)C[C@@H]1N(C)C:

conformer: shape | ΔE (kJ/mol)
1: C1-C2-O3-C4 175°; C2-O3-C4-C5 -93°; C4-C5-C6-C7 -61°; C11-C12-N13-C14 -43°; O3 on C4 axial; C6 on C5 axial; Cl10 on C9 equatorial; N13 on C12 equatorial | 0.0
2: C1-C2-O3-C4 178°; C2-O3-C4-C5 -89°; C4-C5-C6-C7 -167°; C11-C12-N13-C14 167°; O3 on C4 axial; C6 on C5 axial; Cl10 on C9 equatorial; N13 on C12 equatorial | 0.2
3: C1-C2-O3-C4 79°; C2-O3-C4-C5 -138°; C4-C5-C6-C7 -170°; C11-C12-N13-C14 41°; O3 on C4 axial; C6 on C5 axial; Cl10 on C9 equatorial; N13 on C12 equatorial | 6.5
4: C1-C2-O3-C4 178°; C2-O3-C4-C5 -157°; C4-C5-C6-C7 -177°; C11-C12-N13-C14 59°; O3 on C4 equatorial; C6 on C5 equatorial; Cl10 on C9 axial; N13 on C12 axial | 16.5
5: C1-C2-O3-C4 -179°; C2-O3-C4-C5 -165°; C4-C5-C6-C7 -178°; C11-C12-N13-C14 61° | 21.8

CCO[C@@H]1[C@@H](CC)C[C@H](Cl)C[C@H]1N(C)C:

1: C1-C2-O3-C4 179°; C2-O3-C4-C5 -138°; C4-C5-C6-C7 -169°; C11-C12-N13-C14 -78°; O3 on C4 equatorial; C6 on C5 equatorial; Cl10 on C9 axial; N13 on C12 equatorial | 0.0
2: C1-C2-O3-C4 177°; C2-O3-C4-C5 55°; C4-C5-C6-C7 -169°; C11-C12-N13-C14 81°; O3 on C4 equatorial; C6 on C5 equatorial; Cl10 on C9 axial; N13 on C12 equatorial | 2.8
3: C1-C2-O3-C4 179°; C2-O3-C4-C5 -130°; C4-C5-C6-C7 -173°; C11-C12-N13-C14 -147°; O3 on C4 equatorial; C6 on C5 equatorial; Cl10 on C9 axial; N13 on C12 equatorial | 7.3
4: C1-C2-O3-C4 -179°; C2-O3-C4-C5 -150°; C4-C5-C6-C7 -66°; C11-C12-N13-C14 -167°; O3 on C4 axial; C6 on C5 axial; Cl10 on C9 equatorial; N13 on C12 axial | 7.4
5: C1-C2-O3-C4 -82°; C2-O3-C4-C5 -90°; C4-C5-C6-C7 -164°; C11-C12-N13-C14 -51°; O3 on C4 axial; C6 on C5 axial; Cl10 on C9 equatorial; N13 on C12 axial | 9.7